Calculated enthalpies of isomers (gas phase, 298.15 K)

**C6H9NO3S (±0.009 eV)**

| isomer | relative enthalpy (eV) |
| --- | --- |
| CS(=O)(=O)[C@@H](O)/C=C/CC#N | 0.000 |
| CS(=O)(=O)[C@@H](O)/C=C\CC#N | 0.048 |

**C8H16O4 (±0.02 eV)**

| isomer | relative enthalpy (eV) |
| --- | --- |
| CC(C)(C)[C@@H](O)C(=O)OCCO | 0.000 |
| CC(=O)O[C@@H](CCO)CCCO | 0.145 |
| CC(=O)OCOCOCC(C)C | 0.462 |
| CO[C@@](O)(CCO)CCC(C)=O | 0.525 |
| COC[C@@H](O)[C@H](O)CCC(C)=O | 0.748 |
| COCC(CC(C)=O)(OC)OC | 1.642 |

**C14H19N5O3 (±0.014 eV)**

| isomer | relative enthalpy (eV) |
| --- | --- |
| O=C[C@@]1(CCO)CC[C@](Cn2ccnc2)(Oc2cn[nH]c2)N1 | 0.000 |
| O=C[C@@]1(CCO)CC[C@@](Cn2ccnc2)(Oc2cn[nH]c2)N1 | 0.038 |

**C18H32O (±0.013 eV)**

| isomer | relative enthalpy (eV) |
| --- | --- |
| C1CCCC(OC[C@@H]2CCC[C@H]3CCCC[C@@H]32)CC1 | 0.000 |
| C1CCCC(OC[C@@H]2CCC[C@H]3CCCC[C@H]32)CC1 | 0.028 |
| C1CCCC(OC[C@@H]2CCC[C@@H]3CCCC[C@H]32)CC1 | 0.222 |
| C1CCCC(OC[C@@H]2CCC[C@@H]3CCCC[C@@H]32)CC1 | 0.255 |

**C19H24N4S (±0.015 eV)**

| isomer | relative enthalpy (eV) |
| --- | --- |
| CC(C)[C@@H]1N[C@@](C)(Sc2cncc3c2CCCC3)CC1(C#N)C#N | 0.000 |
| CC(C)[C@@H]1N[C@](C)(Sc2cncc3c2CCCC3)CC1(C#N)C#N | 0.077 |

**C11H17NO2 (±0.01 eV)**

| isomer | relative enthalpy (eV) |
| --- | --- |
| CC[C@@]1([C@@H](O)c2cc[nH]c2)CCOC1 | 0.000 |
| CC[C@@]1([C@H](O)c2cc[nH]c2)CCOC1 | 0.022 |

**C2H5N5 (±0.014 eV)**

| isomer | relative enthalpy (eV) |
| --- | --- |
| NNc1ncn[nH]1 | 0.000 |
| NCc1nnn[nH]1 | 0.141 |
| CNc1nnn[nH]1 | 0.298 |
| NNc1cn[nH]n1 | 0.750 |
| NNc1c[nH]nn1 | 0.936 |

**C12H17F3N3O2PS3 (±0.015 eV)**

| isomer | relative enthalpy (eV) |
| --- | --- |
| CS[C@@]1(P(C)C)CS[C@@]2(C(F)(F)F)O[C@](C)(Sc3nnco3)N[C@@H]12 | 0.000 |
| CS[C@@]1(P(C)C)CS[C@@]2(C(F)(F)F)O[C@@](C)(Sc3nnco3)N[C@@H]12 | 0.096 |
| CS[C@@]1(P(C)C)CS[C@@]2(C(F)(F)F)O[C@@](C)(Sc3nnco3)N[C@H]12 | 0.874 |
| CS[C@@]1(P(C)C)CS[C@@]2(C(F)(F)F)O[C@](C)(Sc3nnco3)N[C@H]12 | 1.050 |